Geometry and vibrations, computed (gas phase, Å, at the energy minimum):

COc1nnn(CBr)c1C(=O)c1nc2ccncc2[nH]1, C11H9BrN6O2:

29
COc1nnn(CBr)c1C(=O)c1nc2ccncc2[nH]1
O 1.422 1.623 1.697
N 0.272 -0.514 3.238
N 1.165 1.740 -1.024
C -1.304 -0.806 1.800
C 0.127 -0.504 -3.534
Br 2.962 -1.302 3.221
H 1.621 2.541 -0.622
C 0.694 0.787 1.178
C 0.401 0.128 -2.319
C 1.382 1.986 -3.550
H 1.773 0.778 3.850
N 1.119 1.380 -4.697
H 1.869 2.952 -3.595
C 1.033 1.382 -2.342
H -3.096 -2.544 1.000
H -3.863 -1.316 -0.044
C -3.329 -1.489 0.883
C 0.509 0.172 -4.676
H -0.357 -1.468 -3.578
C -0.084 -0.161 1.963
N -1.594 -1.504 2.921
N -0.617 -1.340 3.777
H 1.339 -0.577 4.969
C 0.626 0.721 -0.295
H 0.324 -0.263 -5.649
N 0.157 -0.267 -1.021
C 1.488 -0.260 3.945
H -3.915 -1.153 1.735
O -2.124 -0.722 0.767

Vibrational wavenumbers, cm⁻¹: 21, 32, 46, 58, 62, 90, 113, 142, 159, 187, 224, 250, 259, 262, 301, 368, 379, 393, 427, 437, 512, 544, 581, 604, 614, 636, 648, 659, 690, 714, 737, 787, 792, 822, 826, 836, 906, 914, 922, 926, 982, 1028, 1033, 1044, 1145, 1152, 1180, 1184, 1196, 1214, 1241, 1256, 1290, 1303, 1316, 1321, 1348, 1371, 1408, 1460, 1464, 1472, 1475, 1498, 1506, 1508, 1527, 1564, 1615, 1618, 1655, 1683, 3060, 3142, 3143, 3172, 3181, 3188, 3220, 3230, 3654
Zero-point energy: 130.0 kcal/mol
Entropy at 298.15 K (vibrations below 60 cm^-1 counted as 60): 565.3 J/(mol K)
Rotational constants (GHz): 0.420, 0.166, 0.133

CNc1ccc(C(C)(C)C[N+](=O)[O-])cc1N, C11H17N3O2:

33
CNc1ccc(C(C)(C)C[N+](=O)[O-])cc1N
H -1.844 2.512 0.616
H -2.928 1.483 -2.040
H -2.483 1.194 1.610
H -0.324 1.254 1.867
H 1.977 0.650 2.369
H -2.174 -1.458 -1.011
H 4.295 0.822 1.916
H -0.060 -0.886 -1.842
C 0.216 0.652 1.153
C 2.287 -0.460 0.563
H -1.283 2.097 -1.834
H 5.336 -0.616 1.910
H 3.851 -0.612 2.855
O -4.819 -0.322 0.200
C 1.678 -0.901 -0.629
N 3.605 -0.857 0.798
N -4.024 -0.590 -0.689
C -1.905 1.203 -1.793
O -4.313 -0.720 -1.871
H 1.927 -2.034 -2.284
C 4.305 -0.273 1.925
H 2.979 -2.381 -1.057
C -2.436 1.597 0.600
H -1.559 0.510 -2.557
C 1.537 0.304 1.446
C -2.588 -0.737 -0.313
N 2.464 -1.648 -1.524
C -0.383 0.253 -0.034
H -3.450 1.855 0.301
H -2.576 -1.122 0.702
H 4.146 -0.834 -0.055
C 0.374 -0.537 -0.912
C -1.828 0.602 -0.386

Vibrational wavenumbers, cm⁻¹: 24, 32, 59, 100, 110, 165, 174, 198, 213, 248, 253, 269, 289, 311, 329, 333, 356, 366, 420, 439, 461, 492, 503, 542, 587, 615, 643, 669, 705, 740, 777, 790, 815, 831, 838, 886, 939, 940, 946, 949, 962, 1007, 1051, 1076, 1111, 1131, 1156, 1160, 1178, 1197, 1226, 1251, 1285, 1290, 1313, 1334, 1354, 1379, 1410, 1412, 1433, 1462, 1467, 1472, 1489, 1492, 1498, 1504, 1514, 1518, 1531, 1567, 1602, 1634, 1648, 1677, 3000, 3044, 3047, 3090, 3102, 3123, 3124, 3129, 3131, 3139, 3160, 3178, 3201, 3220, 3517, 3550, 3628
Zero-point energy: 175.2 kcal/mol
Entropy at 298.15 K (vibrations below 60 cm^-1 counted as 60): 527.0 J/(mol K)
Rotational constants (GHz): 1.254, 0.248, 0.227

C=Cc1cccnc1OC, C8H9NO:

19
C=Cc1cccnc1OC
C 0.473 0.466 -0.219
H -1.720 -2.929 0.631
C 0.124 -1.881 0.564
H 2.695 1.921 -0.328
H 2.216 1.465 -1.968
C -0.642 -2.968 0.708
C -1.153 2.057 -0.196
H 1.199 -1.983 0.607
H -3.083 1.514 0.556
H 3.553 0.596 -1.164
H -2.365 -0.827 1.047
H -0.196 -3.932 0.896
N 0.113 1.708 -0.473
H -1.417 3.083 -0.414
O 1.737 0.085 -0.491
C -1.674 -0.123 0.605
C 2.598 1.089 -1.022
C -0.378 -0.525 0.321
C -2.079 1.184 0.339

Vibrational wavenumbers, cm⁻¹: 62, 110, 143, 191, 208, 268, 287, 396, 434, 495, 554, 588, 623, 674, 764, 793, 818, 864, 928, 961, 986, 1026, 1050, 1062, 1096, 1126, 1185, 1196, 1212, 1288, 1309, 1323, 1349, 1437, 1466, 1493, 1494, 1505, 1511, 1624, 1638, 1678, 3056, 3135, 3153, 3166, 3181, 3190, 3194, 3217, 3245
Zero-point energy: 96.9 kcal/mol
Entropy at 298.15 K (vibrations below 60 cm^-1 counted as 60): 393.5 J/(mol K)
Rotational constants (GHz): 1.748, 1.370, 0.775

NCOC(=O)OCOc1ccccc1, C9H11NO4:

25
NCOC(=O)OCOc1ccccc1
H 0.371 -1.660 -1.868
C 3.749 1.401 -0.347
C 1.958 -0.703 0.017
H -4.569 -1.101 2.427
C 4.053 0.384 0.555
H -3.725 0.179 3.015
O -2.641 -0.536 0.755
O -0.984 -1.009 -0.548
C 1.676 0.314 -0.888
H 2.315 2.145 -1.777
H -0.925 -0.615 -2.568
C -2.129 -0.306 -0.446
H 4.975 0.409 1.116
H 3.373 -1.449 1.435
C 3.155 -0.659 0.730
C 2.566 1.370 -1.069
C -0.244 -0.772 -1.739
H -4.614 -0.159 0.253
O -2.603 0.392 -1.301
H 1.255 -1.501 0.195
C -3.902 0.168 1.005
O 0.533 0.375 -1.649
N -4.375 -0.119 2.303
H 4.439 2.221 -0.493
H -3.710 1.230 0.888

Vibrational wavenumbers, cm⁻¹: 24, 42, 50, 73, 92, 139, 158, 206, 264, 316, 382, 396, 416, 423, 506, 514, 556, 616, 648, 703, 726, 767, 797, 808, 815, 838, 909, 924, 936, 972, 980, 999, 1017, 1046, 1097, 1105, 1116, 1171, 1190, 1198, 1202, 1256, 1264, 1312, 1322, 1359, 1362, 1392, 1427, 1460, 1492, 1510, 1521, 1536, 1640, 1653, 1682, 1808, 3090, 3100, 3161, 3178, 3186, 3193, 3206, 3213, 3223, 3541, 3631
Zero-point energy: 125.6 kcal/mol
Entropy at 298.15 K (vibrations below 60 cm^-1 counted as 60): 480.9 J/(mol K)
Rotational constants (GHz): 1.469, 0.304, 0.280